Bond strengths (calculated, isolated molecules, 298.15 K, ±0.5 kcal/mol):

**CSC(=O)C=CC(O)c1ccncc1**

{"bond": "C-H", "radicals_formed": "CSC(=O)C=CC(O)c1[c]cncc1 + [H]", "bond_dissociation_enthalpy_kcal_per_mol": 112.7}
{"bond": "C-H", "radicals_formed": "CSC(=O)[C]=CC(O)c1ccncc1 + [H]", "bond_dissociation_enthalpy_kcal_per_mol": 110.1}
{"bond": "O-H", "radicals_formed": "CSC(=O)C=CC([O])c1ccncc1 + [H]", "bond_dissociation_enthalpy_kcal_per_mol": 108.3}
{"bond": "C-H", "radicals_formed": "CSC(=O)C=[C]C(O)c1ccncc1 + [H]", "bond_dissociation_enthalpy_kcal_per_mol": 107.8}
{"bond": "C-H", "radicals_formed": "CSC(=O)C=CC(O)c1c[c]ncc1 + [H]", "bond_dissociation_enthalpy_kcal_per_mol": 107.4}
{"bond": "C-C", "radicals_formed": "CS[C]=O + [CH]=CC(O)c1ccncc1", "bond_dissociation_enthalpy_kcal_per_mol": 95.5}
{"bond": "C-H", "radicals_formed": "[CH2]SC(=O)C=CC(O)c1ccncc1 + [H]", "bond_dissociation_enthalpy_kcal_per_mol": 95.4}
{"bond": "C-C", "radicals_formed": "[CH]=CC(=O)SC + O[CH]c1ccncc1", "bond_dissociation_enthalpy_kcal_per_mol": 86.5}
{"bond": "C-S", "radicals_formed": "[CH3] + O=C([S])C=CC(O)c1ccncc1", "bond_dissociation_enthalpy_kcal_per_mol": 78.2}
{"bond": "C-S", "radicals_formed": "C[S] + O=[C]C=CC(O)c1ccncc1", "bond_dissociation_enthalpy_kcal_per_mol": 75.5}
{"bond": "C-O", "radicals_formed": "CSC(=O)C=C[CH]c1ccncc1 + [OH]", "bond_dissociation_enthalpy_kcal_per_mol": 74.4}
{"bond": "C-C", "radicals_formed": "CSC(=O)C=C[CH]O + [c]1ccncc1", "bond_dissociation_enthalpy_kcal_per_mol": 72.0}
{"bond": "C-H", "radicals_formed": "CSC(=O)C=C[C](O)c1ccncc1 + [H]", "bond_dissociation_enthalpy_kcal_per_mol": 64.3}

**CSC(=O)C=CCO**

{"bond": "C-H", "radicals_formed": "CSC(=O)[C]=CCO + [H]", "bond_dissociation_enthalpy_kcal_per_mol": 110.8}
{"bond": "C-H", "radicals_formed": "CSC(=O)C=[C]CO + [H]", "bond_dissociation_enthalpy_kcal_per_mol": 107.0}
{"bond": "O-H", "radicals_formed": "CSC(=O)C=CC[O] + [H]", "bond_dissociation_enthalpy_kcal_per_mol": 105.5}
{"bond": "C-C", "radicals_formed": "[CH]=CC(=O)SC + [CH2]O", "bond_dissociation_enthalpy_kcal_per_mol": 99.1}
{"bond": "C-C", "radicals_formed": "CS[C]=O + [CH]=CCO", "bond_dissociation_enthalpy_kcal_per_mol": 95.7}
{"bond": "C-H", "radicals_formed": "[CH2]SC(=O)C=CCO + [H]", "bond_dissociation_enthalpy_kcal_per_mol": 95.0}
{"bond": "C-S", "radicals_formed": "[CH3] + O=C([S])C=CCO", "bond_dissociation_enthalpy_kcal_per_mol": 77.7}
{"bond": "C-O", "radicals_formed": "[CH2]C=CC(=O)SC + [OH]", "bond_dissociation_enthalpy_kcal_per_mol": 76.6}
{"bond": "C-S", "radicals_formed": "C[S] + O=[C]C=CCO", "bond_dissociation_enthalpy_kcal_per_mol": 75.0}
{"bond": "C-H", "radicals_formed": "CSC(=O)C=C[CH]O + [H]", "bond_dissociation_enthalpy_kcal_per_mol": 68.9}

**CSC(O)C=CC=O**

{"bond": "C-H", "radicals_formed": "CSC(O)C=[C]C=O + [H]", "bond_dissociation_enthalpy_kcal_per_mol": 110.2}
{"bond": "C-H", "radicals_formed": "CSC(O)[C]=CC=O + [H]", "bond_dissociation_enthalpy_kcal_per_mol": 109.8}
{"bond": "O-H", "radicals_formed": "CSC([O])C=CC=O + [H]", "bond_dissociation_enthalpy_kcal_per_mol": 103.8}
{"bond": "C-C", "radicals_formed": "[CH]=CC(O)SC + [CH]=O", "bond_dissociation_enthalpy_kcal_per_mol": 98.3}
{"bond": "C-C", "radicals_formed": "CS[CH]O + [CH]=CC=O", "bond_dissociation_enthalpy_kcal_per_mol": 96.9}
{"bond": "C-H", "radicals_formed": "[CH2]SC(O)C=CC=O + [H]", "bond_dissociation_enthalpy_kcal_per_mol": 95.6}
{"bond": "C-H", "radicals_formed": "CSC(O)C=C[C]=O + [H]", "bond_dissociation_enthalpy_kcal_per_mol": 90.5}
{"bond": "C-S", "radicals_formed": "[CH3] + O=CC=CC(O)[S]", "bond_dissociation_enthalpy_kcal_per_mol": 75.9}
{"bond": "C-O", "radicals_formed": "CS[CH]C=CC=O + [OH]", "bond_dissociation_enthalpy_kcal_per_mol": 75.6}
{"bond": "C-H", "radicals_formed": "CS[C](O)C=CC=O + [H]", "bond_dissociation_enthalpy_kcal_per_mol": 64.6}
{"bond": "C-S", "radicals_formed": "C[S] + O=CC=C[CH]O", "bond_dissociation_enthalpy_kcal_per_mol": 44.2}